**Tautomers (computed, isolated molecules, 298.15 K, from a machine-learned potential, ±0.4 kcal/mol)**

tautomer A,tautomer B,ΔH (A to B) (kcal/mol),ΔG (A to B) (kcal/mol)
N=C(O)C1=NNCC1,NC(=O)C1=NNCC1,-11.5,-12.3
N=C(O)C1CCN=N1,NC(=O)C1=NNCC1,-17.9,-18.2
NC(O)=C1CCN=N1,NC(=O)C1=NNCC1,-20.0,-20.0
NC(=O)C1CCN=N1,NC(=O)C1=NNCC1,-4.7,-4.7
NCCN=CC=C(N)O,NCCN=CCC(N)=O,-9.4,-9.5
N=C(O)CC=NCCN,NCCN=CCC(N)=O,-13.8,-13.5
NCCNC=CC(N)=O,NCCN=CCC(N)=O,2.6,2.9
N=C(O)C=CNCCN,NCCN=CCC(N)=O,-11.3,-11.2